Computed bond lengths and angles (isolated molecules, atoms numbered as in the SMILES, hydrogens last)

**CC(=O)NCOc1cc(C(C)(C)C)c(S[C@H](C#N)NO)o1**

bond: length (Å)
C1-C2: 1.504
C2=O3: 1.223
C2-N4: 1.367
N4-C5: 1.421
C5-O6: 1.440
O6-C7: 1.338
C7:C8: 1.358
C8:C9: 1.434
C9-C10: 1.514
C10-C11: 1.532
C10-C12: 1.528
C10-C13: 1.532
C9:C14: 1.371
C14-S15: 1.719
S15-C16: 1.868
C16-C17: 1.461
C17#N18: 1.156
C16-N19: 1.447
N19-O20: 1.417
C14:O21: 1.389
O21:C7: 1.339

angle: value (degrees)
C1-C2-O3: 122.1
C1-C2-N4: 117.4
O3-C2-N4: 120.5
C2-N4-C5: 125.1
N4-C5-O6: 114.8
C5-O6-C7: 116.3
O6-C7-C8: 130.4
O6-C7-O21: 117.7
C8-C7-O21: 111.9
C7-C8-C9: 105.9
C8-C9-C10: 125.8
C8-C9-C14: 106.1
C10-C9-C14: 128.1
C9-C10-C11: 110.6

**CC(=O)NCOc1nc(CCC[C@H]2CCC[C@@H]3CSCS[C@H]23)no1**

bond: length (Å)
C1-C2: 1.505
C2=O3: 1.213
C2-N4: 1.378
N4-C5: 1.412
C5-O6: 1.457
O6-C7: 1.309
C7:N8: 1.300
N8:C9: 1.379
C9-C10: 1.489
C10-C11: 1.531
C11-C12: 1.525
C12-C13: 1.537
C13-C14: 1.533
C14-C15: 1.522
C15-C16: 1.524
C16-C17: 1.533
C17-C18: 1.529
C18-S19: 1.806
S19-C20: 1.798
C20-S21: 1.800
S21-C22: 1.818
C9:N23: 1.303
N23:O24: 1.419
O24:C7: 1.324
C22-C13: 1.535
C22-C17: 1.538

angle: value (degrees)
C1-C2-O3: 123.4
C1-C2-N4: 114.8
O3-C2-N4: 121.9
C2-N4-C5: 120.4
N4-C5-O6: 112.3
C5-O6-C7: 113.6
O6-C7-N8: 128.9
O6-C7-O24: 115.7
N8-C7-O24: 115.4
C7-N8-C9: 101.1
N8-C9-C10: 124.4
N8-C9-N23: 114.9
C10-C9-N23: 120.7
C9-C10-C11: 114.0